# Calculated acidities (gas phase, 298.15 K, from a machine-learned potential, ±0.02 eV)

## C#CCC(=O)NCBr

| ion formed | atom | deprotonation enthalpy (eV) |
| --- | --- | --- |
| C#C[CH-]C(=O)NCBr | C | 14.906 |
| [C-]#CCC(=O)NCBr | C | 15.694 |

## C=CC=CCC=O

| ion formed | atom | deprotonation enthalpy (eV) |
| --- | --- | --- |
| C=CC=C[CH-]C=O | C | 14.808 |